One bond to hydrogen stretched or pressed, computed positions (Å) and forces (eV/Å, ±0.009). Atoms in the order of the SMILES, hydrogens last

| molecule | bond | relaxed length (Å) | length (Å) | force on H, away from its neighbour (eV/Å) | energy above the relaxed shape (eV) |
| --- | --- | --- | --- | --- | --- |
| O=CN(CC1CC1)C[N+](=O)[O-] | C7–H18 | 1.079 | 0.949 | 6.692 | 0.379 |
| O=C(/C=C(\O)[SiH3])COc1ccccc1 | C13–H25 | 1.081 | 1.297 | -4.190 | 0.555 |
| CCCOC(C)=N | C2–H12 | 1.091 | 1.309 | -3.862 | 0.517 |

# O=CN(CC1CC1)C[N+](=O)[O-]

{"atoms": ["O", "C", "N", "C", "C", "C", "C", "C", "N", "O", "O", "H", "H", "H", "H", "H", "H", "H", "H", "H", "H"],
 "positions": [[-2.995, -0.162, -1.914], [-1.803, -0.358, -1.886], [-1.01, -0.184, -0.78], [0.443, -0.264, -0.884], [1.07, -1.003, 0.262], [1.484, -0.24, 1.494], [2.524, -0.754, 0.542], [-1.606, 0.36, 0.376], [-1.41, 1.87, 0.475], [-0.961, 2.463, -0.488], [-1.727, 2.365, 1.542], [-1.235, -0.724, -2.752], [0.663, -0.766, -1.826], [0.864, 0.743, -0.942], [0.711, -2.012, 0.413], [1.305, 0.827, 1.505], [1.385, -0.728, 2.451], [3.054, -1.492, 0.816], [3.03, -0.033, -0.081], [-1.178, -0.027, 1.294], [-2.682, 0.219, 0.343]],
 "forces": [[0.0, -0.001, -0.002], [-0.001, 0.004, -0.003], [0.002, -0.002, 0.014], [-0.009, -0.02, 0.003], [-0.036, 0.061, -0.007], [-0.043, 0.078, -0.029], [-3.596, 5.067, -1.913], [-0.003, 0.019, 0.004], [-0.005, -0.024, 0.015], [0.005, 0.015, -0.02], [-0.003, 0.005, 0.001], [0.0, -0.002, 0.001], [-0.002, -0.001, 0.004], [0.01, 0.02, 0.004], [0.012, -0.015, -0.001], [-0.004, -0.032, 0.0], [0.013, -0.009, -0.003], [3.716, -5.214, 1.947], [-0.062, 0.063, -0.01], [0.0, -0.004, -0.003], [0.006, -0.008, -0.002]]}

# O=C(/C=C(\O)[SiH3])COc1ccccc1

{"atoms": ["O", "C", "C", "C", "O", "Si", "C", "O", "C", "C", "C", "C", "C", "C", "H", "H", "H", "H", "H", "H", "H", "H", "H", "H", "H", "H"],
 "positions": [[0.381, -2.812, -0.996], [0.746, -1.634, -0.922], [0.107, -0.567, -1.657], [-0.966, -0.82, -2.459], [-1.472, -2.046, -2.615], [-1.873, 0.521, -3.422], [1.943, -1.314, -0.043], [2.023, 0.035, 0.358], [1.115, 0.456, 1.291], [1.236, 1.789, 1.681], [0.36, 2.315, 2.617], [-0.641, 1.52, 3.173], [-0.753, 0.195, 2.779], [0.12, -0.349, 1.837], [0.477, 0.441, -1.555], [-0.92, -2.652, -2.066], [-3.271, 0.571, -2.965], [-1.193, 1.802, -3.161], [-1.828, 0.191, -4.857], [2.842, -1.504, -0.63], [1.94, -1.997, 0.808], [2.019, 2.39, 1.242], [0.459, 3.349, 2.916], [-1.324, 1.933, 3.901], [-1.681, -0.559, 3.282], [0.003, -1.381, 1.547]],
 "forces": [[0.009, 0.005, -0.004], [-0.003, 0.01, 0.009], [-0.015, -0.008, -0.022], [-0.002, 0.006, 0.013], [0.004, 0.014, -0.006], [0.023, 0.008, -0.016], [0.007, -0.008, -0.002], [-0.007, -0.035, 0.001], [0.002, 0.06, 0.023], [-0.021, 0.003, 0.011], [0.037, -0.034, -0.036], [-0.199, -0.103, 0.122], [-2.672, -2.152, 1.458], [-0.154, -0.161, 0.068], [-0.006, -0.004, 0.003], [0.008, -0.017, 0.006], [-0.014, 0.003, 0.004], [-0.005, -0.015, -0.001], [-0.002, 0.006, 0.01], [-0.008, 0.009, 0.007], [0.002, 0.0, -0.004], [0.013, 0.007, -0.008], [-0.015, -0.026, 0.001], [0.009, 0.004, -0.003], [2.996, 2.438, -1.623], [0.008, -0.009, -0.012]]}

# CCCOC(C)=N

{"atoms": ["C", "C", "C", "O", "C", "C", "N", "H", "H", "H", "H", "H", "H", "H", "H", "H", "H", "H"],
 "positions": [[-1.287, -2.169, -0.084], [-0.669, -1.534, 1.153], [0.473, -0.601, 0.824], [-0.068, 0.489, 0.066], [0.821, 1.394, -0.38], [0.124, 2.472, -1.152], [2.061, 1.277, -0.13], [-2.101, -2.84, 0.186], [-1.682, -1.407, -0.752], [-0.544, -2.746, -0.635], [-1.426, -0.982, 1.712], [-0.203, -2.46, 1.952], [0.95, -0.205, 1.72], [1.242, -1.096, 0.23], [-0.442, 2.03, -1.97], [0.84, 3.184, -1.552], [-0.579, 2.99, -0.505], [2.569, 2.048, -0.549]],
 "forces": [[0.086, -0.155, 0.173], [1.127, -2.325, 1.897], [0.189, -0.172, 0.139], [-0.067, -0.029, -0.006], [0.001, 0.009, 0.013], [0.012, -0.027, -0.03], [-0.011, -0.011, -0.005], [-0.001, 0.002, -0.015], [-0.002, 0.058, 0.019], [0.003, -0.003, -0.004], [0.059, -0.148, 0.131], [-1.354, 2.76, -2.338], [-0.01, 0.001, -0.016], [-0.026, 0.009, 0.013], [0.008, 0.012, 0.013], [-0.006, 0.004, 0.006], [-0.012, 0.01, 0.006], [0.002, 0.004, 0.003]]}